Conformers, calculated (isolated molecules, atoms numbered as in the SMILES, hydrogens last, machine-learned potential, ±0.1 kcal/mol):

N#C[C@]1(C=O)COCO[C@@H]1COC(=O)c1nnsn1

| conformer | shape | energy above the lowest (kcal/mol) |
| --- | --- | --- |
| 1 | C2-C3-C4-O5 174°; O9-C10-C11-O12 -67°; C10-C11-O12-C13 -96°; C11-O12-C13-O14 1°; O12-C13-C15-N16 6°; C2 on C3 axial; C4 on C3 equatorial; C11 on C10 equatorial | 0.00 |
| 2 | C2-C3-C4-O5 177°; O9-C10-C11-O12 71°; C10-C11-O12-C13 179°; C11-O12-C13-O14 -1°; O12-C13-C15-N16 2°; C2 on C3 axial; C4 on C3 equatorial; C11 on C10 equatorial | 1.51 |
| 3 | C2-C3-C4-O5 178°; O9-C10-C11-O12 70°; C10-C11-O12-C13 -179°; C11-O12-C13-O14 -1°; O12-C13-C15-N16 -177°; C2 on C3 axial; C4 on C3 equatorial; C11 on C10 equatorial | 1.66 |
| 4 | C2-C3-C4-O5 98°; O9-C10-C11-O12 59°; C10-C11-O12-C13 -99°; C11-O12-C13-O14 -5°; O12-C13-C15-N16 -2°; C2 on C3 equatorial; C4 on C3 axial; C11 on C10 axial | 2.36 |
| 5 | C2-C3-C4-O5 16°; O9-C10-C11-O12 -77°; C10-C11-O12-C13 -169°; C11-O12-C13-O14 -4°; O12-C13-C15-N16 -5°; C2 on C3 equatorial; C4 on C3 axial; C11 on C10 axial | 2.72 |

C=CNS(=O)(=O)[C@]1(C[C@]23COCC[C@H]2SCN3)CCCNSC1

| conformer | shape | energy above the lowest (kcal/mol) |
| --- | --- | --- |
| 1 | C1-C2-N3-S4 -159°; C2-N3-S4-O5 -29°; N3-S4-C7-C8 43°; S4-C7-C8-C9 48°; C7-C8-C9-C10 167°; C8 on C9 axial; N17 on C9 equatorial; S15 on C14 axial; hydrogen bond N3-H···N17 1.93 Å | 0.00 |
| 2 | C1-C2-N3-S4 163°; C2-N3-S4-O5 36°; N3-S4-C7-C8 -73°; S4-C7-C8-C9 92°; C7-C8-C9-C10 -48°; C8 on C9 axial; N17 on C9 equatorial; S15 on C14 axial; hydrogen bond N3-H···O11 1.88 Å; hydrogen bond N21-H···O5 2.14 Å | 4.43 |
| 3 | C1-C2-N3-S4 160°; C2-N3-S4-O5 160°; N3-S4-C7-C8 -170°; S4-C7-C8-C9 -56°; C7-C8-C9-C10 -152°; C8 on C9 axial; N17 on C9 equatorial; S15 on C14 axial; hydrogen bond N17-H···O6 2.04 Å | 4.90 |
| 4 | C1-C2-N3-S4 -162°; C2-N3-S4-O5 -24°; N3-S4-C7-C8 -161°; S4-C7-C8-C9 -54°; C7-C8-C9-C10 -46°; C8 on C9 axial; N17 on C9 equatorial; S15 on C14 axial | 5.67 |
| 5 | C1-C2-N3-S4 -163°; C2-N3-S4-O5 -31°; N3-S4-C7-C8 173°; S4-C7-C8-C9 162°; C7-C8-C9-C10 180°; C8 on C9 axial; N17 on C9 equatorial; S15 on C14 axial | 6.32 |

COc1cc([C@](C)(CS)[C@H](O)c2ccccc2)nnc1NO

| conformer | shape | energy above the lowest (kcal/mol) |
| --- | --- | --- |
| 1 | C1-O2-C3-C4 -1°; C4-C5-C6-C7 -4°; C5-C6-C8-S9 61°; C6-C8-S9-H32 78°; C5-C6-C10-O11 68°; hydrogen bond O11-H···N18 1.94 Å; hydrogen bond O22-H···N19 1.93 Å | 0.00 |
| 2 | C1-O2-C3-C4 1°; C4-C5-C6-C7 140°; C5-C6-C8-S9 62°; C6-C8-S9-H32 73°; C5-C6-C10-O11 180°; hydrogen bond O22-H···N19 1.92 Å | 2.35 |
| 3 | C1-O2-C3-C4 0°; C4-C5-C6-C7 142°; C5-C6-C8-S9 61°; C6-C8-S9-H32 74°; C5-C6-C10-O11 178°; hydrogen bond O22-H···N19 1.92 Å | 2.46 |
| 4 | C1-O2-C3-C4 0°; C4-C5-C6-C7 167°; C5-C6-C8-S9 54°; C6-C8-S9-H32 69°; C5-C6-C10-O11 65°; hydrogen bond O22-H···N19 1.91 Å | 2.79 |
| 5 | C1-O2-C3-C4 0°; C4-C5-C6-C7 -64°; C5-C6-C8-S9 -68°; C6-C8-S9-H32 75°; C5-C6-C10-O11 -63°; hydrogen bond O22-H···N19 1.92 Å | 3.16 |

COc1cc([C@](C)(CS)[C@@H](O)c2ccccc2)nnc1NO

| conformer | shape | energy above the lowest (kcal/mol) |
| --- | --- | --- |
| 1 | C1-O2-C3-C4 1°; C4-C5-C6-C7 134°; C5-C6-C8-S9 68°; C6-C8-S9-H32 -171°; C5-C6-C10-O11 -68°; hydrogen bond O11-H···N18 1.94 Å; hydrogen bond O22-H···N19 1.93 Å | 0.00 |
| 2 | C1-O2-C3-C4 1°; C4-C5-C6-C7 -48°; C5-C6-C8-S9 -180°; C6-C8-S9-H32 -77°; C5-C6-C10-O11 -63°; hydrogen bond O22-H···N19 1.92 Å | 0.50 |
| 3 | C1-O2-C3-C4 1°; C4-C5-C6-C7 156°; C5-C6-C8-S9 55°; C6-C8-S9-H32 72°; C5-C6-C10-O11 62°; hydrogen bond O22-H···N19 1.91 Å | 1.56 |
| 4 | C1-O2-C3-C4 -1°; C4-C5-C6-C7 -48°; C5-C6-C8-S9 175°; C6-C8-S9-H32 164°; C5-C6-C10-O11 -65° | 2.81 |
| 5 | C1-O2-C3-C4 -1°; C4-C5-C6-C7 145°; C5-C6-C8-S9 59°; C6-C8-S9-H32 72°; C5-C6-C10-O11 62° | 3.04 |

C=C[C@H](S/C=C/C(C)=O)B(O)O

| conformer | shape | energy above the lowest (kcal/mol) |
| --- | --- | --- |
| 1 | C1-C2-C3-S4 -122°; C2-C3-S4-C5 53°; C3-S4-C5-C6 173°; C5-C6-C7-C8 1°; C2-C3-B10-O11 -95° | 0.00 |
| 2 | C1-C2-C3-S4 -127°; C2-C3-S4-C5 69°; C3-S4-C5-C6 174°; C5-C6-C7-C8 1°; C2-C3-B10-O11 156° | 0.87 |
| 3 | C1-C2-C3-S4 -118°; C2-C3-S4-C5 65°; C3-S4-C5-C6 169°; C5-C6-C7-C8 0°; C2-C3-B10-O11 -125° | 3.25 |

Cc1ccc(/C=C(\C(N)=O)C2CC2)cc1

| conformer | shape | energy above the lowest (kcal/mol) |
| --- | --- | --- |
| 1 | C4-C5-C6-C7 -39°; C6-C7-C8-N9 -61°; C7-C8-N9-H22 172°; C6-C7-C11-C12 93° | 0.00 |
| 2 | C4-C5-C6-C7 -40°; C6-C7-C8-N9 -58°; C7-C8-N9-H22 172°; C6-C7-C11-C12 93° | 0.01 |
| 3 | C4-C5-C6-C7 35°; C6-C7-C8-N9 63°; C7-C8-N9-H22 -171°; C6-C7-C11-C12 94° | 0.24 |
| 4 | C4-C5-C6-C7 -40°; C6-C7-C8-N9 -56°; C7-C8-N9-H22 18°; C6-C7-C11-C12 23° | 0.79 |
| 5 | C4-C5-C6-C7 -151°; C6-C7-C8-N9 -145°; C7-C8-N9-H22 -173°; C6-C7-C11-C12 22° | 1.82 |